## Calculated proton affinities (gas phase, 298.15 K, ±1.8 kJ/mol)

### CC(=C=O)C(F)F

ion formed: atom, proton affinity (kJ/mol)
CC(=C=[OH+])C(F)F: O, 657

### CC(=C=O)C(N)=O

CC(=C=O)C(N)=[OH+]: O, 881
CC(=C=[OH+])C(N)=O: O, 670

### CC(=C=O)C1CC1

CC(=C=[OH+])C1CC1: O, 722

### CC(=C=O)C=O

CC(=C=O)C=[OH+]: O, 846
CC(=C=[OH+])C=O: O, 636

### CC(=C=O)CC#N

CC(=C=O)CC#[NH+]: N, 785
CC(=C=[OH+])CC#N: O, 675

### CC(=C=O)CC(=O)O

CC(=C=O)CC(O)=[OH+]: O, 789

### CC(=C=O)CCl

CC(=C=[OH+])CCl: O, 690

### CC(=C=O)CF

CC(=C=[OH+])CF: O, 683

### CC(=C=O)CO

CC(=C=[OH+])CO: O, 716

### CC(=C=O)C[SiH3]

CC(=C=[OH+])C[SiH3]: O, 722

### CC(=C=O)P(C)C

CC(=C=O)[PH+](C)C: P, 942
CC(=C=[OH+])P(C)C: O, 744